**Dissociation curves, computed (isolated molecules, molecules kept rigid in the shapes that they have in contact, zero with the same shapes far apart, from a machine-learned potential, ±0.1 kcal/mol)**

CSCC#CN and dimethylamine (CNC), H···N

distance (Å)  energy (kcal/mol)
1.62          -4.1
1.82          -8.1
2.02          -8.9
2.22          -8.4
2.42          -7.4
2.72          -5.7
3.02          -4.3
3.52          -2.6
4.02          -1.6
5.02          -0.7
6.02          -0.3
8.02          -0.1

formate (O=C[O-]) and tetrahydrofuran (C1CCOC1), O···C

distance (Å)  energy (kcal/mol)
2.80          -9.4
3.00          -12.0
3.20          -12.6
3.40          -12.2
3.60          -11.3
3.90          -9.7
4.20          -8.2
4.70          -6.1
5.20          -4.6
6.20          -2.7
7.20          -1.7
9.20          -0.9

O=C(Cl)CCF and acetaldehyde (CC=O), C···O

distance (Å)  energy (kcal/mol)
2.51          -3.8
2.71          -5.8
2.91          -6.3
3.11          -6.0
3.31          -5.4
3.61          -4.3
3.91          -3.4
4.41          -2.2
4.91          -1.5
5.91          -0.7
6.91          -0.4
8.91          -0.1

O=C1NC[C@@H]1Br and benzene (c1ccccc1), C···C

distance (Å)  energy (kcal/mol)
2.86          -2.6
3.06          -5.1
3.26          -5.6
3.46          -5.3
3.66          -4.6
3.96          -3.6
4.26          -2.7
4.76          -1.6
5.26          -1.0
6.26          -0.4
7.26          -0.2
9.26          -0.1

bromide ([Br-]) and hydrogen cyanide (C#N), Br···H

distance (Å)  energy (kcal/mol)
1.89          -14.2
2.09          -18.6
2.29          -19.6
2.49          -19.0
2.69          -17.7
2.99          -15.4
3.29          -13.2
3.79          -10.3
4.29          -8.1
5.29          -5.5
6.29          -3.9
8.29          -2.3

NCCO[SiH2]O and pyrrole (c1cc[nH]c1), O···N

distance (Å)  energy (kcal/mol)
2.53          -5.8
2.73          -9.7
2.93          -10.5
3.13          -10.0
3.33          -9.0
3.63          -7.2
3.93          -5.6
4.43          -3.6
4.93          -2.3
5.93          -1.0
6.93          -0.5
8.93          -0.2